Calculated reaction enthalpies from bond strengths (gas phase, 298.15 K, bond dissociation enthalpies in kcal/mol, machine-learned potential, ±0.6 kcal/mol)

NC(=O)COC(=O)C(O)Cc1ccccc1 + S → NC(=O)COC(=O)C(O)S + Cc1ccccc1
Broken: C-C in NC(=O)COC(=O)C(O)Cc1ccccc1 66.0, S-H in S 90.9
Formed: C-S in NC(=O)COC(=O)C(O)S 60.4, C-H in Cc1ccccc1 89.5
ΔH = 156.9 - 149.9 = 7.0 kcal/mol

CN(C)CC=CCC=O + OO → CN(C)CC=CCO + O=CO
Broken: C-C in CN(C)CC=CCC=O 68.7, O-O in OO 50.1
Formed: C-O in CN(C)CC=CCO 80.3, C-O in O=CO 109.2
ΔH = 118.8 - 189.5 = -70.7 kcal/mol